One bond to hydrogen stretched or pressed: calculated positions (Å) and forces (eV/Å, ±0.009); atoms in the order of the SMILES, hydrogens last

| molecule | bond | relaxed length (Å) | length (Å) | force on H, away from its neighbour (eV/Å) | energy above the relaxed shape (eV) |
| --- | --- | --- | --- | --- | --- |
| C#CC/C=C(/C)C#N | C6–H14 | 1.089 | 0.959 | 6.377 | 0.366 |

# C#CC/C=C(/C)C#N

atom x y z Fx Fy Fz
C1 -0.579 -0.518 -3.383 0.000 0.001 0.000
C2 -0.347 -0.862 -2.252 -0.004 0.002 -0.032
C3 -0.085 -1.251 -0.866 -0.009 0.012 0.006
C4 -0.511 -0.175 0.089 0.034 0.012 0.012
C5 0.264 0.370 1.035 -0.068 -0.104 -0.022
C6 -0.193 1.447 1.975 -3.439 -4.949 0.710
C7 1.621 -0.077 1.193 0.063 -0.020 0.000
N8 2.717 -0.423 1.344 -0.057 0.022 -0.006
H9 -0.774 -0.221 -4.384 0.005 -0.007 0.018
H10 0.973 -1.479 -0.738 0.003 -0.003 0.000
H11 -0.641 -2.166 -0.647 0.001 -0.005 -0.001
H12 -1.526 0.189 -0.010 -0.006 -0.010 0.003
H13 -1.230 1.703 1.776 -0.038 -0.086 0.019
H14 0.345 2.234 1.874 3.587 5.227 -0.693
H15 -0.103 1.120 3.011 -0.072 -0.090 -0.013